Effects of one substituent (calculated, gas phase, 298.15 K, from a machine-learned potential, ±0.5 kcal/mol):

Oxidation of the C(=O)-H group with hydrogen peroxide with OO

{"substituent": "H", "molecule": "CN(C=O)CCC(=O)O", "product": "CN(CCC(=O)O)C(=O)O + O", "reaction_enthalpy_kcal_per_mol": -81.6}
{"substituent": "methoxycarbonyl", "molecule": "COC(=O)CN(C=O)CCC(=O)O", "product": "COC(=O)CN(CCC(=O)O)C(=O)O + O", "reaction_enthalpy_kcal_per_mol": -83.5}
{"substituent": "silyl", "molecule": "O=CN(C[SiH3])CCC(=O)O", "product": "O=C(O)CCN(C[SiH3])C(=O)O + O", "reaction_enthalpy_kcal_per_mol": -81.9}
{"substituent": "tert-butyl", "molecule": "CC(C)(C)CN(C=O)CCC(=O)O", "product": "CC(C)(C)CN(CCC(=O)O)C(=O)O + O", "reaction_enthalpy_kcal_per_mol": -81.9}
{"substituent": "trifluoromethyl", "molecule": "O=CN(CCC(=O)O)CC(F)(F)F", "product": "O=C(O)CCN(CC(F)(F)F)C(=O)O + O", "reaction_enthalpy_kcal_per_mol": -83.6}
{"substituent": "4-chlorophenyl", "molecule": "O=CN(CCC(=O)O)Cc1ccc(Cl)cc1", "product": "O=C(O)CCN(Cc1ccc(Cl)cc1)C(=O)O + O", "reaction_enthalpy_kcal_per_mol": -81.4}
{"substituent": "difluoromethyl", "molecule": "O=CN(CCC(=O)O)CC(F)F", "product": "O=C(O)CCN(CC(F)F)C(=O)O + O", "reaction_enthalpy_kcal_per_mol": -82.9}
{"substituent": "chloro", "molecule": "O=CN(CCl)CCC(=O)O", "product": "O=C(O)CCN(CCl)C(=O)O + O", "reaction_enthalpy_kcal_per_mol": -82.3}
{"substituent": "dimethylphosphino", "molecule": "CP(C)CN(C=O)CCC(=O)O", "product": "CP(C)CN(CCC(=O)O)C(=O)O + O", "reaction_enthalpy_kcal_per_mol": -80.1}

Proton affinity

{"substituent": "amino", "molecule": "NCC(N)=O", "product": "NCC(N)=[OH+]", "proton_affinity_kcal_per_mol": 210.6}
{"substituent": "methylthio", "molecule": "CSC(=O)CN", "product": "CSC(=[OH+])CN", "proton_affinity_kcal_per_mol": 210.9}
{"substituent": "phenoxy", "molecule": "NCC(=O)Oc1ccccc1", "product": "NCC(=[OH+])Oc1ccccc1", "proton_affinity_kcal_per_mol": 208.8}
{"substituent": "phenyl", "molecule": "NCC(=O)c1ccccc1", "product": "NCC(=[OH+])c1ccccc1", "proton_affinity_kcal_per_mol": 217.6}
{"substituent": "cyclopropyl", "molecule": "NCC(=O)C1CC1", "product": "NCC(=[OH+])C1CC1", "proton_affinity_kcal_per_mol": 215.8}
{"substituent": "methoxy", "molecule": "COC(=O)CN", "product": "COC(=[OH+])CN", "proton_affinity_kcal_per_mol": 207.9}
{"substituent": "allyl", "molecule": "C=CCC(=O)CN", "product": "C=CCC(=[OH+])CN", "proton_affinity_kcal_per_mol": 200.9}